Conformers, computed (isolated molecules, atoms numbered as in the SMILES, hydrogens last, from a machine-learned potential, ±0.1 kcal/mol):

**c1n[nH]c2c1C[C@H]1CCO[C@H]1C2**

conformer: shape; relative energy (kcal/mol)
- 1: differs in other angles; 0.00
- 2: differs in other angles; 0.59

**c1n[nH]c2c1CC[C@H]1CCNC[C@H]21**

conformer: shape | relative energy (kcal/mol)
- 1: C7 on C8 equatorial; C4 on C13 equatorial | 0.00
- 2: differs in other angles | 5.87

**c1n[nH]c2c1CC[C@H]1CCNC[C@@H]21**

- 1: C7 on C8 axial; C4 on C13 equatorial | 0.00
- 2: differs in other angles | 4.26
- 3: differs in other angles | 4.64

**c1n[nH]c2c1CCCC[C@H]1CCOCCC[C@@H]21**

conformer: shape; relative energy (kcal/mol)
- 1: differs in other angles; 0.00
- 2: differs in other angles; 0.88
- 3: differs in other angles; 2.51
- 4: differs in other angles; 3.87
- 5: differs in other angles; 5.07